## Computed tautomers (isolated molecules, 298.15 K, ±0.014 eV)

tautomer A	tautomer B	ΔH (A to B) (eV)	ΔG (A to B) (eV)
Cc1cc(CO)[nH]n1	Cc1cc(CO)n[nH]1	-0.017	-0.029
Cc1cc(N)n[nH]1	CC1=NNC(=N)C1	0.574	0.598
Cc1cc(N)n[nH]1	Cc1cc(=N)[nH][nH]1	0.872	0.907
Cc1cc(N)n[nH]1	CC1=NN=C(N)C1	0.578	0.602
Cc1cc(N)n[nH]1	Cc1cc(N)[nH]n1	0.092	0.092